## Effects of one substituent, computed (gas phase, 298.15 K, from a machine-learned potential, ±2 kJ/mol)

### Bond dissociation enthalpy

| substituent | molecule | product | bond dissociation enthalpy (kJ/mol) |
| --- | --- | --- | --- |
| acetyl | CC(=O)C(O)COP(=O)(O)O | CC(=O)[CH]COP(=O)(O)O + [OH] | 383.6 |
| methoxycarbonyl | COC(=O)C(O)COP(=O)(O)O | COC(=O)[CH]COP(=O)(O)O + [OH] | 383.1 |
| carbamoyl | NC(=O)C(O)COP(=O)(O)O | NC(=O)[CH]COP(=O)(O)O + [OH] | 390.7 |
| benzyl | O=P(O)(O)OCC(O)Cc1ccccc1 | O=P(O)(O)OC[CH]Cc1ccccc1 + [OH] | 409.8 |
| tert-butyl | CC(C)(C)C(O)COP(=O)(O)O | CC(C)(C)[CH]COP(=O)(O)O + [OH] | 415.4 |

### Deprotonation enthalpy

| substituent | molecule | product | deprotonation enthalpy (kJ/mol) |
| --- | --- | --- | --- |
| methylsulfonyl | CS(=O)(=O)C1CCOC1 | CS(=O)(=O)[C-]1CCOC1 | 1523.2 |
| cyano | N#CC1CCOC1 | N#C[C-]1CCOC1 | 1540.5 |
| acetyl | CC(=O)C1CCOC1 | CC(=O)[C-]1CCOC1 | 1520.6 |
| formyl | O=CC1CCOC1 | O=C[C-]1CCOC1 | 1505.8 |
| carboxy | O=C(O)C1CCOC1 | O=C(O)[C-]1CCOC1 | 1524.6 |

### Hydrolysis of the C(=O)-O bond with O

| substituent | molecule | product | reaction enthalpy (kJ/mol) |
| --- | --- | --- | --- |
| acetamido | CC(=O)NC(N)C(=O)OCCO | CC(=O)NC(N)C(=O)O + OCCO | 11.4 |
| trifluoromethyl | NC(C(=O)OCCO)C(F)(F)F | NC(C(=O)O)C(F)(F)F + OCCO | 19.3 |
| isopropyl | CC(C)C(N)C(=O)OCCO | CC(C)C(N)C(=O)O + OCCO | 15.8 |
| cyclopropyl | NC(C(=O)OCCO)C1CC1 | NC(C(=O)O)C1CC1 + OCCO | 15.5 |
| H | NCC(=O)OCCO | NCC(=O)O + OCCO | 15.3 |